## Conformers (computed, isolated molecules, atoms numbered as in the SMILES, hydrogens last, ±0.1 kcal/mol)

### C[C@@]12N[C@@H](C(N)=O)C[C@@H]1C[C@@H](C(F)F)N2CNc1nnc[nH]1

conformer	shape	energy above the lowest (kcal/mol)
1	N3-C4-C5-N6 -165°; C4-C5-N6-H28 8°; C10-C11-C12-F13 -62°; C11-N15-C16-N17 68°; N15-C16-N17-C18 73°; hydrogen bond N3-H···O7 2.17 Å	0.00
2	N3-C4-C5-N6 -173°; C4-C5-N6-H28 6°; C10-C11-C12-F13 -57°; C11-N15-C16-N17 -65°; N15-C16-N17-C18 -76°; hydrogen bond N3-H···O7 2.17 Å; hydrogen bond N22-H···N3 1.92 Å	0.17
3	N3-C4-C5-N6 -172°; C4-C5-N6-H28 8°; C10-C11-C12-F13 69°; C11-N15-C16-N17 -66°; N15-C16-N17-C18 -82°; hydrogen bond N3-H···O7 2.16 Å; hydrogen bond N22-H···N3 1.92 Å	0.88
4	N3-C4-C5-N6 18°; C4-C5-N6-H28 178°; C10-C11-C12-F13 -71°; C11-N15-C16-N17 -158°; N15-C16-N17-C18 75°	1.70

### C[C@@]12N[C@@H](C(N)=O)C[C@H]1C[C@H](C(F)F)N2CNc1nnc[nH]1

conformer	shape	energy above the lowest (kcal/mol)
1	N3-C4-C5-N6 -21°; C4-C5-N6-H28 7°; C10-C11-C12-F13 66°; C11-N15-C16-N17 -160°; N15-C16-N17-C18 50°	0.00
2	N3-C4-C5-N6 -168°; C4-C5-N6-H28 -180°; C10-C11-C12-F13 56°; C11-N15-C16-N17 -96°; N15-C16-N17-C18 -50°; hydrogen bond N3-H···O7 2.12 Å; hydrogen bond N22-H···N3 2.00 Å	1.23
3	N3-C4-C5-N6 -81°; C4-C5-N6-H28 -8°; C10-C11-C12-F13 71°; C11-N15-C16-N17 -177°; N15-C16-N17-C18 69°; hydrogen bond N22-H···N3 2.07 Å	2.11
4	N3-C4-C5-N6 -22°; C4-C5-N6-H28 179°; C10-C11-C12-F13 -51°; C11-N15-C16-N17 -75°; N15-C16-N17-C18 92°	4.68

### C[C@@]12N[C@@H](CCO)[C@@](F)(/N=C(\O)n3nc(Cl)nc3NO)[C@]1(Cl)S2

conformer	shape	energy above the lowest (kcal/mol)
1	N3-C4-C5-C6 -168°; C4-C5-C6-O7 -69°; C5-C6-O7-H33 72°; C4-C8-N10-C11 73°; N10-C11-O12-H34 175°; hydrogen bond O12-H···N14 1.98 Å; hydrogen bond N19-H···O7 1.94 Å; hydrogen bond O20-H···N17 2.06 Å	0.00
2	N3-C4-C5-C6 -179°; C4-C5-C6-O7 55°; C5-C6-O7-H33 -82°; C4-C8-N10-C11 65°; N10-C11-O12-H34 177°; hydrogen bond O12-H···N14 1.95 Å; hydrogen bond N19-H···N10 2.12 Å	0.94
3	N3-C4-C5-C6 -160°; C4-C5-C6-O7 -69°; C5-C6-O7-H33 176°; C4-C8-N10-C11 68°; N10-C11-O12-H34 173°; hydrogen bond O12-H···N14 1.90 Å; hydrogen bond O20-H···O7 2.16 Å; hydrogen bond O20-H···N10 2.04 Å	1.90
4	N3-C4-C5-C6 -65°; C4-C5-C6-O7 179°; C5-C6-O7-H33 180°; C4-C8-N10-C11 65°; N10-C11-O12-H34 -180°; hydrogen bond O12-H···N14 1.95 Å; hydrogen bond N19-H···N10 2.11 Å	2.16
5	N3-C4-C5-C6 -172°; C4-C5-C6-O7 178°; C5-C6-O7-H33 78°; C4-C8-N10-C11 67°; N10-C11-O12-H34 -180°; hydrogen bond O12-H···N14 1.90 Å; hydrogen bond O20-H···N10 1.92 Å	2.29

### C[C@@]12N[C@@H](CCO)[C@](F)(/N=C(\O)n3nc(Cl)nc3NO)[C@]1(Cl)S2

conformer	shape	energy above the lowest (kcal/mol)
1	N3-C4-C5-C6 63°; C4-C5-C6-O7 90°; C5-C6-O7-H33 86°; C4-C8-N10-C11 99°; N10-C11-O12-H34 -9°; hydrogen bond O12-H···O7 1.76 Å; hydrogen bond N19-H···N10 2.15 Å; hydrogen bond O20-H···N17 2.05 Å	0.00
2	N3-C4-C5-C6 -64°; C4-C5-C6-O7 -178°; C5-C6-O7-H33 -178°; C4-C8-N10-C11 94°; N10-C11-O12-H34 178°; hydrogen bond O12-H···N14 1.97 Å; hydrogen bond N19-H···N10 2.10 Å	1.69
3	N3-C4-C5-C6 -52°; C4-C5-C6-O7 80°; C5-C6-O7-H33 -171°; C4-C8-N10-C11 143°; N10-C11-O12-H34 -1°; hydrogen bond N3-H···O7 2.28 Å; hydrogen bond N19-H···N10 2.17 Å; hydrogen bond O20-H···N17 2.05 Å	2.52
4	N3-C4-C5-C6 66°; C4-C5-C6-O7 94°; C5-C6-O7-H33 -169°; C4-C8-N10-C11 91°; N10-C11-O12-H34 -9°; hydrogen bond O12-H···O7 1.74 Å; hydrogen bond N19-H···N10 2.14 Å; hydrogen bond O20-H···N17 2.06 Å	3.06
5	N3-C4-C5-C6 -67°; C4-C5-C6-O7 -176°; C5-C6-O7-H33 -67°; C4-C8-N10-C11 142°; N10-C11-O12-H34 -1°; hydrogen bond O20-H···N10 1.95 Å	4.06

### C[C@@]12N[C@@H](Cc3ccccn3)CCCC[C@H]1CNCS2

conformer	shape	energy above the lowest (kcal/mol)
1	N3-C4-C5-C6 -63°; C4-C5-C6-C7 108°; C1 on C2 axial; N3 on C2 equatorial; C15 on C16 equatorial	0.00
2	N3-C4-C5-C6 58°; C4-C5-C6-C7 99°; C1 on C2 axial; N3 on C2 equatorial; C15 on C16 equatorial	0.65
3	N3-C4-C5-C6 74°; C4-C5-C6-C7 -78°; C1 on C2 axial; N3 on C2 equatorial; C15 on C16 equatorial	1.21
4	N3-C4-C5-C6 -61°; C4-C5-C6-C7 110°; C1 on C2 axial; N3 on C2 equatorial; C15 on C16 equatorial	3.06

### C[C@@]12N[C@H](Cc3ccccn3)CCCC[C@@H]1CNCS2

conformer	shape	energy above the lowest (kcal/mol)
1	N3-C4-C5-C6 62°; C4-C5-C6-C7 -100°; C1 on C2 axial; N3 on C2 equatorial; C15 on C16 axial	0.00
2	N3-C4-C5-C6 172°; C4-C5-C6-C7 121°; C1 on C2 axial; N3 on C2 equatorial; C15 on C16 axial	1.63
3	N3-C4-C5-C6 173°; C4-C5-C6-C7 -73°; C1 on C2 axial; N3 on C2 equatorial; C15 on C16 axial	2.54
4	N3-C4-C5-C6 -59°; C4-C5-C6-C7 98°; C1 on C2 axial; N3 on C2 equatorial; C15 on C16 axial	3.24